Conformers, computed (isolated molecules, atoms numbered as in the SMILES, hydrogens last, machine-learned potential, ±0.1 kcal/mol)

**CS(=O)(=O)[C@H]1CC[C@H](NS(=O)(=O)c2nnn[nH]2)C1**

| conformer | shape | energy above the lowest (kcal/mol) |
| --- | --- | --- |
| 1 | C1-S2-C5-C6 172°; C7-C8-N9-S10 155°; C8-N9-S10-O11 -176°; N9-S10-C13-N14 -51° | 0.00 |
| 2 | C1-S2-C5-C6 70°; C7-C8-N9-S10 163°; C8-N9-S10-O11 49°; N9-S10-C13-N14 -40° | 0.25 |
| 3 | C1-S2-C5-C6 -180°; C7-C8-N9-S10 90°; C8-N9-S10-O11 177°; N9-S10-C13-N14 34° | 0.69 |
| 4 | C1-S2-C5-C6 173°; C7-C8-N9-S10 91°; C8-N9-S10-O11 179°; N9-S10-C13-N14 -52° | 0.80 |
| 5 | C1-S2-C5-C6 73°; C7-C8-N9-S10 90°; C8-N9-S10-O11 -176°; N9-S10-C13-N14 -57° | 1.25 |

**CS(=O)(=O)[C@H]1CC[C@@H](NS(=O)(=O)c2nnn[nH]2)C1**

| conformer | shape | energy above the lowest (kcal/mol) |
| --- | --- | --- |
| 1 | C1-S2-C5-C6 -175°; C7-C8-N9-S10 -151°; C8-N9-S10-O11 38°; N9-S10-C13-N14 -39°; hydrogen bond N9-H···O4 1.95 Å | 0.00 |
| 2 | C1-S2-C5-C6 60°; C7-C8-N9-S10 -132°; C8-N9-S10-O11 179°; N9-S10-C13-N14 57°; hydrogen bond N9-H···O3 1.94 Å | 0.32 |
| 3 | C1-S2-C5-C6 63°; C7-C8-N9-S10 -100°; C8-N9-S10-O11 -175°; N9-S10-C13-N14 -60°; hydrogen bond N9-H···O3 2.05 Å | 2.08 |
| 4 | C1-S2-C5-C6 66°; C7-C8-N9-S10 -101°; C8-N9-S10-O11 -176°; N9-S10-C13-N14 -58°; hydrogen bond N9-H···O3 2.04 Å | 2.09 |
| 5 | C1-S2-C5-C6 172°; C7-C8-N9-S10 -97°; C8-N9-S10-O11 -178°; N9-S10-C13-N14 46°; hydrogen bond N9-H···O4 2.06 Å | 2.83 |

**FC(F)(F)O/C=C/C=C/c1ccco1**

| conformer | shape | energy above the lowest (kcal/mol) |
| --- | --- | --- |
| 1 | F1-C2-O5-C6 -60°; C2-O5-C6-C7 -180°; C6-C7-C8-C9 180°; C8-C9-C10-C11 180° | 0.00 |
| 2 | F1-C2-O5-C6 -60°; C2-O5-C6-C7 0°; C6-C7-C8-C9 180°; C8-C9-C10-C11 180° | 1.25 |
| 3 | F1-C2-O5-C6 180°; C2-O5-C6-C7 180°; C6-C7-C8-C9 180°; C8-C9-C10-C11 0° | 1.37 |
| 4 | F1-C2-O5-C6 -61°; C2-O5-C6-C7 0°; C6-C7-C8-C9 -180°; C8-C9-C10-C11 1° | 2.66 |
| 5 | F1-C2-O5-C6 -61°; C2-O5-C6-C7 -162°; C6-C7-C8-C9 34°; C8-C9-C10-C11 -178° | 2.99 |

**FC(F)(F)O/C=C/C=C\c1ccco1**

| conformer | shape | energy above the lowest (kcal/mol) |
| --- | --- | --- |
| 1 | F1-C2-O5-C6 -60°; C2-O5-C6-C7 179°; C6-C7-C8-C9 -180°; C8-C9-C10-C11 180° | 0.00 |
| 2 | F1-C2-O5-C6 -61°; C2-O5-C6-C7 0°; C6-C7-C8-C9 -180°; C8-C9-C10-C11 180° | 1.10 |
| 3 | F1-C2-O5-C6 60°; C2-O5-C6-C7 -176°; C6-C7-C8-C9 173°; C8-C9-C10-C11 -24° | 1.32 |
| 4 | F1-C2-O5-C6 -61°; C2-O5-C6-C7 -1°; C6-C7-C8-C9 172°; C8-C9-C10-C11 -24° | 2.30 |
| 5 | F1-C2-O5-C6 -59°; C2-O5-C6-C7 -174°; C6-C7-C8-C9 -38°; C8-C9-C10-C11 -177° | 4.52 |

**C=CC[C@H](C=C)OC/C=C/C(F)F**

| conformer | shape | energy above the lowest (kcal/mol) |
| --- | --- | --- |
| 1 | C1-C2-C3-C4 117°; C2-C3-C4-C5 -178°; C3-C4-C5-C6 120°; C3-C4-O7-C8 -170°; C4-O7-C8-C9 68° | 0.00 |
| 2 | C1-C2-C3-C4 120°; C2-C3-C4-C5 -176°; C3-C4-C5-C6 119°; C3-C4-O7-C8 -167°; C4-O7-C8-C9 -179° | 0.34 |
| 3 | C1-C2-C3-C4 123°; C2-C3-C4-C5 -64°; C3-C4-C5-C6 124°; C3-C4-O7-C8 -165°; C4-O7-C8-C9 83° | 0.66 |
| 4 | C1-C2-C3-C4 -116°; C2-C3-C4-C5 -170°; C3-C4-C5-C6 -108°; C3-C4-O7-C8 -157°; C4-O7-C8-C9 -171° | 0.82 |
| 5 | C1-C2-C3-C4 -4°; C2-C3-C4-C5 -170°; C3-C4-C5-C6 121°; C3-C4-O7-C8 -165°; C4-O7-C8-C9 -180° | 1.50 |

**C[P@](COc1ncc[nH]1)[C@H]1c2cnccc2CC[C@@H]1B(O)O**

| conformer | shape | energy above the lowest (kcal/mol) |
| --- | --- | --- |
| 1 | C1-P2-C3-O4 -38°; P2-C3-O4-C5 -144°; C3-O4-C5-N6 -3°; C1-P2-C10-C11 76°; C18-C19-B20-O21 70° | 0.00 |
| 2 | C1-P2-C3-O4 -39°; P2-C3-O4-C5 -124°; C3-O4-C5-N6 28°; C1-P2-C10-C11 -94°; C18-C19-B20-O21 -8°; hydrogen bond O22-H···N6 1.89 Å | 0.38 |
| 3 | C1-P2-C3-O4 -52°; P2-C3-O4-C5 173°; C3-O4-C5-N6 -3°; C1-P2-C10-C11 168°; C18-C19-B20-O21 -104° | 0.97 |
| 4 | C1-P2-C3-O4 -180°; P2-C3-O4-C5 167°; C3-O4-C5-N6 34°; C1-P2-C10-C11 169°; C18-C19-B20-O21 36°; hydrogen bond N9-H···N13 2.15 Å | 4.29 |
| 5 | C1-P2-C3-O4 73°; P2-C3-O4-C5 -104°; C3-O4-C5-N6 -5°; C1-P2-C10-C11 170°; C18-C19-B20-O21 -159° | 6.45 |